Bond strengths (calculated, gas phase, 298.15 K, ±0.02 eV)

FC(F)(F)C=CCCc1ccccc1:

bond: radicals formed | bond dissociation enthalpy (eV)
C-F: [F] (fluorine atom) + F[C](F)C=CCCc1ccccc1 | 5.118
C-H: FC(F)(F)[C]=CCCc1ccccc1 + [H] (hydrogen atom) | 4.929
C-H: FC(F)(F)C=CCCc1cc[c]cc1 + [H] (hydrogen atom) | 4.901
C-H: FC(F)(F)C=CCCc1c[c]ccc1 + [H] (hydrogen atom) | 4.882
C-H: FC(F)(F)C=CCCc1[c]cccc1 + [H] (hydrogen atom) | 4.875
C-C: F[C](F)F + [CH]=CCCc1ccccc1 | 4.788
C-H: FC(F)(F)C=[C]CCc1ccccc1 + [H] (hydrogen atom) | 4.744
C-C: [CH]=CC(F)(F)F + [CH2]Cc1ccccc1 | 4.514
C-C: [CH2]CC=CC(F)(F)F + [c]1ccccc1 (phenyl radical) | 4.481
C-H: FC(F)(F)C=CC[CH]c1ccccc1 + [H] (hydrogen atom) | 3.819
C-H: FC(F)(F)C=C[CH]Cc1ccccc1 + [H] (hydrogen atom) | 3.747
C-C: [CH2]C=CC(F)(F)F + [CH2]c1ccccc1 (benzyl radical) | 2.773

CC(=O)Nc1cocc1C#N:

C-C: CC(=O)Nc1[c]coc1 + [C]#N | 6.153
C-H: CC(=O)Nc1[c]occ1C#N + [H] (hydrogen atom) | 5.310
C-H: CC(=O)Nc1co[c]c1C#N + [H] (hydrogen atom) | 5.244
C-N: CC([NH])=O + N#Cc1[c]coc1 | 5.148
C-H: [CH2]C(=O)Nc1cocc1C#N + [H] (hydrogen atom) | 4.247
N-H: CC(=O)[N]c1cocc1C#N + [H] (hydrogen atom) | 4.238
C-C: [CH3] (methyl radical) + N#Cc1cocc1N[C]=O | 3.939
C-N: C[C]=O (acetyl radical) + N#Cc1cocc1[NH] | 3.656

CCc1ccc(C(=O)OC)[nH]1:

C-H: CCc1c[c]c(C(=O)OC)[nH]1 + [H] (hydrogen atom) | 5.201
C-H: CCc1[c]cc(C(=O)OC)[nH]1 + [H] (hydrogen atom) | 5.174
C-C: CCc1cc[c][nH]1 + CO[C]=O | 5.161
C-C: [CH2]C (ethyl radical) + COC(=O)c1cc[c][nH]1 | 4.784
C-H: [CH2]Cc1ccc(C(=O)OC)[nH]1 + [H] (hydrogen atom) | 4.396
C-O: CCc1ccc([C]=O)[nH]1 + C[O] (methoxy radical) | 4.350
C-H: [CH2]OC(=O)c1ccc(CC)[nH]1 + [H] (hydrogen atom) | 4.288
N-H: CCC1=CC=C(C(=O)OC)[N]1 + [H] (hydrogen atom) | 4.221
C-O: CCc1ccc(C([O])=O)[nH]1 + [CH3] (methyl radical) | 3.848
C-H: C[CH]c1ccc(C(=O)OC)[nH]1 + [H] (hydrogen atom) | 3.677
C-C: [CH3] (methyl radical) + [CH2]c1ccc(C(=O)OC)[nH]1 | 3.245

O=S(=O)(NCC(F)(F)F)c1cccc(F)c1:

C-F: O=S(=O)(NC[C](F)F)c1cccc(F)c1 + [F] (fluorine atom) | 5.526
C-F: O=S(=O)(NCC(F)(F)F)c1c[c]ccc1 + [F] (fluorine atom) | 5.469
C-H: O=S(=O)(NCC(F)(F)F)c1[c]c(F)ccc1 + [H] (hydrogen atom) | 5.086
C-H: O=S(=O)(NCC(F)(F)F)c1cc[c]c(F)c1 + [H] (hydrogen atom) | 5.019
C-H: O=S(=O)(NCC(F)(F)F)c1[c]ccc(F)c1 + [H] (hydrogen atom) | 4.993
C-H: O=S(=O)(NCC(F)(F)F)c1c[c]cc(F)c1 + [H] (hydrogen atom) | 4.926
N-H: O=S(=O)([N]CC(F)(F)F)c1cccc(F)c1 + [H] (hydrogen atom) | 4.433
C-H: O=S(=O)(N[CH]C(F)(F)F)c1cccc(F)c1 + [H] (hydrogen atom) | 4.161
C-C: [CH2]NS(=O)(=O)c1cccc(F)c1 + F[C](F)F | 4.045
C-N: [NH]S(=O)(=O)c1cccc(F)c1 + [CH2]C(F)(F)F | 3.880
C-S: O=[S](=O)NCC(F)(F)F + Fc1c[c]ccc1 | 3.659
N-S: O=[S](=O)c1cccc(F)c1 + [NH]CC(F)(F)F | 3.206

SC12CCC1COCN2:

C-H: SC12CC[C]1COCN2 + [H] (hydrogen atom) | 4.361
C-H: SC12C[CH]C1COCN2 + [H] (hydrogen atom) | 4.356
C-H: SC12[CH]CC1COCN2 + [H] (hydrogen atom) | 4.321
N-H: SC12CCC1COC[N]2 + [H] (hydrogen atom) | 4.160
C-H: SC12CCC1[CH]OCN2 + [H] (hydrogen atom) | 4.127
C-H: SC12CCC1CO[CH]N2 + [H] (hydrogen atom) | 4.008
S-H: [S]C12CCC1COCN2 + [H] (hydrogen atom) | 3.761
C-S: [SH] (sulfanyl radical) + C1N[C]2CCC2CO1 | 3.191

CNC1(S(C)(=O)=O)CC(NO)C1:

C-H: [CH2]S(=O)(=O)C1(NC)CC(NO)C1 + [H] (hydrogen atom) | 4.525
C-H: CNC1(S(C)(=O)=O)[CH]C(NO)C1 + [H] (hydrogen atom) | 4.302
C-H: CNC1(S(C)(=O)=O)C[C](NO)C1 + [H] (hydrogen atom) | 4.190
N-H: C[N]C1(S(C)(=O)=O)CC(NO)C1 + [H] (hydrogen atom) | 4.113
C-H: [CH2]NC1(S(C)(=O)=O)CC(NO)C1 + [H] (hydrogen atom) | 4.027
C-N: C[NH] + CS(=O)(=O)[C]1CC(NO)C1 | 3.769
N-H: CNC1(S(C)(=O)=O)CC([N]O)C1 + [H] (hydrogen atom) | 3.533
C-N: [CH3] (methyl radical) + CS(=O)(=O)C1([NH])CC(NO)C1 | 3.496
O-H: CNC1(S(C)(=O)=O)CC(N[O])C1 + [H] (hydrogen atom) | 3.255
C-N: CNC1(S(C)(=O)=O)C[CH]C1 + [NH]O | 3.183
C-S: CN[C]1CC(NO)C1 + C[S](=O)=O | 2.948
C-S: CNC1([S](=O)=O)CC(NO)C1 + [CH3] (methyl radical) | 2.854
N-O: CNC1(S(C)(=O)=O)CC([NH])C1 + [OH] (hydroxyl radical) | 2.729

COCNCO:

O-H: COCNC[O] + [H] (hydrogen atom) | 4.668
N-H: COC[N]CO + [H] (hydrogen atom) | 4.384
C-H: [CH2]OCNCO + [H] (hydrogen atom) | 4.287
C-H: COCN[CH]O + [H] (hydrogen atom) | 4.232
C-H: CO[CH]NCO + [H] (hydrogen atom) | 4.142
C-O: [CH2]NCOC + [OH] (hydroxyl radical) | 4.129
C-N: COC[NH] + [CH2]O | 3.836
C-N: [CH2]OC + [NH]CO | 3.780
C-O: [CH3] (methyl radical) + [O]CNCO | 3.668
C-O: C[O] (methoxy radical) + [CH2]NCO | 3.663

COC(=O)CC(=O)OCN:

N-H: COC(=O)CC(=O)OC[NH] + [H] (hydrogen atom) | 4.497
C-O: C[O] (methoxy radical) + NCOC(=O)C[C]=O | 4.350
C-H: [CH2]OC(=O)CC(=O)OCN + [H] (hydrogen atom) | 4.329
C-O: COC(=O)C[C]=O + NC[O] | 4.316
C-H: COC(=O)CC(=O)O[CH]N + [H] (hydrogen atom) | 4.221
C-H: COC(=O)[CH]C(=O)OCN + [H] (hydrogen atom) | 4.125
C-N: [CH2]OC(=O)CC(=O)OC + [NH2] (amino radical) | 3.953
C-O: [CH3] (methyl radical) + NCOC(=O)CC([O])=O | 3.846
C-O: COC(=O)CC([O])=O + [CH2]N | 3.843
C-C: CO[C]=O + [CH2]C(=O)OCN | 3.798
C-C: [CH2]C(=O)OC + NCO[C]=O | 3.729